# Calculated enthalpies of isomers of C3H7BO3S (gas phase, 298.15 K, from a machine-learned potential, ±0.4 kcal/mol)

isomer,relative enthalpy (kcal/mol)
C[S@@](=O)/C=C\B(O)O,22.8
OB(O)/C=C\OCS,15.3
OB(O)[C@@H]1CSCO1,9.8
COC(=S)CB(O)O,1.4
OB(O)C/C(O)=C/S,0.0